Conformers (calculated, gas phase, atoms numbered as in the SMILES, hydrogens last, ±0.4 kJ/mol)

CCC[C@@H](OC(C)=O)[S@@](C)=O:

conformer,shape,ΔE (kJ/mol)
1,C1-C2-C3-C4 178°; C2-C3-C4-O5 63°; C3-C4-O5-C6 -134°; C4-O5-C6-C7 178°; C3-C4-S9-C10 -169°,0.0
2,C1-C2-C3-C4 -179°; C2-C3-C4-O5 75°; C3-C4-O5-C6 -143°; C4-O5-C6-C7 -180°; C3-C4-S9-C10 -57°,2.7
3,C1-C2-C3-C4 -59°; C2-C3-C4-O5 179°; C3-C4-O5-C6 -136°; C4-O5-C6-C7 178°; C3-C4-S9-C10 -165°,2.8
4,C1-C2-C3-C4 -178°; C2-C3-C4-O5 175°; C3-C4-O5-C6 -91°; C4-O5-C6-C7 179°; C3-C4-S9-C10 -168°,4.4
5,C1-C2-C3-C4 61°; C2-C3-C4-O5 63°; C3-C4-O5-C6 -142°; C4-O5-C6-C7 -165°; C3-C4-S9-C10 86°,4.7

CCC[C@@H](OC(C)=O)[S@](C)=O:

conformer,shape,ΔE (kJ/mol)
1,C1-C2-C3-C4 -177°; C2-C3-C4-O5 167°; C3-C4-O5-C6 -168°; C4-O5-C6-C7 -179°; C3-C4-S9-C10 108°,0.0
2,C1-C2-C3-C4 179°; C2-C3-C4-O5 65°; C3-C4-O5-C6 -165°; C4-O5-C6-C7 -179°; C3-C4-S9-C10 99°,0.3
3,C1-C2-C3-C4 178°; C2-C3-C4-O5 67°; C3-C4-O5-C6 -128°; C4-O5-C6-C7 178°; C3-C4-S9-C10 170°,0.3
4,C1-C2-C3-C4 -178°; C2-C3-C4-O5 74°; C3-C4-O5-C6 -138°; C4-O5-C6-C7 -164°; C3-C4-S9-C10 -59°,2.0
5,C1-C2-C3-C4 64°; C2-C3-C4-O5 70°; C3-C4-O5-C6 -133°; C4-O5-C6-C7 -166°; C3-C4-S9-C10 -61°,2.3

CC(C)[C@@H]1CN[C@@H]2NCC[C@@H]2C1:

conformer,shape,ΔE (kJ/mol)
1,C1-C2-C4-C5 180°; C2 on C4 equatorial; N8 on C7 axial; C10 on C11 equatorial,0.0
2,C1-C2-C4-C5 67°; C2 on C4 equatorial; N8 on C7 axial; C10 on C11 equatorial,1.2
3,C1-C2-C4-C5 -58°,6.7
4,C1-C2-C4-C5 -160°,7.9
5,C1-C2-C4-C5 -56°,8.6

CC(C)[C@@H]1CN[C@H]2NCC[C@@H]2C1:

conformer,shape,ΔE (kJ/mol)
1,C1-C2-C4-C5 180°; C2 on C4 equatorial; N8 on C7 equatorial; C10 on C11 equatorial,0.0
2,C1-C2-C4-C5 -165°; C2 on C4 equatorial; N8 on C7 equatorial; C10 on C11 equatorial,1.2
3,C1-C2-C4-C5 -178°; C2 on C4 equatorial; N8 on C7 equatorial; C10 on C11 equatorial,7.2
4,C1-C2-C4-C5 -164°; C2 on C4 equatorial; N8 on C7 equatorial; C10 on C11 equatorial,8.6
5,C1-C2-C4-C5 -179°; C2 on C4 equatorial; N8 on C7 equatorial; C10 on C11 equatorial,13.3

CC(C)[C@@H]1CN[C@H]2NCC[C@H]2C1:

conformer,shape,ΔE (kJ/mol)
1,C1-C2-C4-C5 179°; C2 on C4 equatorial; N8 on C7 equatorial; C10 on C11 axial,0.0
2,C1-C2-C4-C5 66°; C2 on C4 equatorial; N8 on C7 equatorial; C10 on C11 axial,3.9
3,C1-C2-C4-C5 -170°; C2 on C4 equatorial; N8 on C7 equatorial; C10 on C11 axial,6.7
4,C1-C2-C4-C5 56°; C2 on C4 equatorial; N8 on C7 equatorial; C10 on C11 axial,9.5
5,C1-C2-C4-C5 76°,16.8

Cc1ccc(Cc2ccccc2)o1:

conformer,shape,ΔE (kJ/mol)
1,C4-C5-C6-C7 -1°; C5-C6-C7-C8 84°,0.0
2,C4-C5-C6-C7 -113°; C5-C6-C7-C8 -148°,1.4
3,C4-C5-C6-C7 116°; C5-C6-C7-C8 -36°,1.4
4,C4-C5-C6-C7 -104°; C5-C6-C7-C8 -80°,2.5